Distorted molecules, calculated positions (Å) and forces (eV/Å, ±0.009). Atoms in the order of the SMILES, hydrogens last

**CC(=O)CCNC(=O)[C@@H](N)C(C)(C)C**

Energy above the relaxed shape: 3.894 eV

Positions:
C1 1.693 3.312 -1.198
C2 0.602 2.428 -1.735
O3 -0.572 2.712 -1.612
C4 1.040 1.155 -2.428
C5 -0.129 0.257 -2.793
N6 -0.864 -0.179 -1.623
C7 -0.688 -0.977 -0.746
O8 0.546 -1.887 -1.172
C9 -1.160 -1.419 0.461
N10 -1.449 -2.836 0.652
C11 -0.387 -0.848 1.678
C12 0.065 0.582 1.391
C13 -1.336 -0.841 2.875
C14 0.835 -1.704 2.006
H15 2.221 2.784 -0.403
H16 1.269 4.232 -0.807
H17 2.422 3.534 -1.977
H18 1.738 0.618 -1.782
H19 1.605 1.435 -3.321
H20 -0.821 0.784 -3.447
H21 0.236 -0.630 -3.305
H22 -1.519 0.475 -1.230
H23 -2.113 -0.886 0.410
H24 -2.168 -3.124 0.002
H25 -0.618 -3.360 0.399
H26 0.823 0.609 0.605
H27 -0.767 1.219 1.085
H28 0.505 1.017 2.290
H29 -2.175 -0.164 2.703
H30 -1.730 -1.840 3.053
H31 -0.810 -0.506 3.770
H32 1.509 -1.778 1.154
H33 0.537 -2.708 2.302
H34 1.377 -1.258 2.841

Forces:
C1 0.005 0.012 -0.023
C2 0.014 0.062 -0.017
O3 -0.013 -0.060 0.019
C4 -0.033 -0.019 0.262
C5 0.538 -0.470 -0.400
N6 -3.904 6.701 -2.805
C7 12.931 -11.561 -2.372
O8 -4.495 3.268 1.865
C9 -3.276 0.474 3.388
N10 0.190 0.195 -0.332
C11 0.173 0.174 0.192
C12 0.071 0.045 0.004
C13 -0.035 -0.028 -0.014
C14 0.057 -0.046 -0.092
H15 0.005 -0.004 0.005
H16 -0.002 -0.013 -0.006
H17 -0.005 -0.013 0.009
H18 -0.042 -0.071 -0.010
H19 -0.075 -0.059 -0.030
H20 -0.119 0.002 0.215
H21 -0.027 -0.053 0.184
H22 -0.787 1.367 -1.040
H23 -1.039 -0.069 1.274
H24 -0.010 -0.003 -0.041
H25 0.073 0.144 -0.171
H26 0.008 -0.051 0.013
H27 -0.049 0.043 0.026
H28 -0.038 -0.013 -0.036
H29 -0.007 0.007 -0.002
H30 0.009 0.015 -0.005
H31 0.014 -0.013 -0.026
H32 -0.074 0.001 -0.078
H33 -0.011 0.001 0.010
H34 -0.051 0.037 0.035

**CC(=O)O[C@@H](C=O)C[C@@H]1CO1**

Energy above the relaxed shape: 0.247 eV

Positions:
C1 3.290 -0.422 0.095
C2 2.123 0.440 0.376
O3 2.126 1.427 1.017
O4 1.022 -0.044 -0.201
C5 -0.125 0.775 -0.136
C6 0.027 2.047 -0.990
O7 0.967 2.183 -1.762
C8 -1.319 -0.010 -0.617
C9 -1.619 -1.125 0.339
C10 -2.973 -1.484 0.667
O11 -2.226 -0.741 1.630
H12 3.056 -1.475 0.163
H13 3.654 -0.229 -0.914
H14 4.106 -0.183 0.792
H15 -0.277 1.119 0.894
H16 -0.769 2.790 -0.917
H17 -2.182 0.670 -0.624
H18 -1.119 -0.394 -1.591
H19 -0.821 -1.885 0.493
H20 -3.204 -2.468 1.037
H21 -3.781 -0.971 0.264

Forces:
C1 1.185 -0.155 0.176
C2 0.199 -1.153 -0.634
O3 0.110 1.979 1.274
O4 -0.811 -0.578 -0.815
C5 -0.006 1.306 0.227
C6 1.784 -0.961 -0.946
O7 -1.215 0.091 0.899
C8 -0.281 0.293 1.326
C9 0.744 -0.544 0.857
C10 0.414 -1.154 1.325
O11 0.660 0.349 -0.993
H12 -0.173 -0.141 0.002
H13 -0.127 0.037 -0.025
H14 -0.388 -0.048 -0.235
H15 -0.072 -0.164 -0.077
H16 -0.216 0.170 0.125
H17 0.131 -0.193 -0.216
H18 0.012 -0.280 -0.831
H19 -0.676 0.627 -0.309
H20 -0.033 -0.389 -0.249
H21 -1.242 0.909 -0.884

**C=C[C@@H](C=O)OC=N**

Energy above the relaxed shape: 0.198 eV

Positions:
C1 0.767 -1.961 -1.518
C2 -0.217 -1.165 -1.106
C3 0.052 -0.101 -0.095
C4 0.130 1.234 -0.809
O5 -0.742 2.050 -0.872
O6 -1.021 -0.122 0.820
C7 -0.838 0.744 1.866
N8 0.247 1.372 2.076
H9 1.739 -1.967 -1.121
H10 0.568 -2.744 -2.264
H11 -1.187 -1.117 -1.523
H12 1.001 -0.258 0.405
H13 1.098 1.395 -1.393
H14 -1.724 0.698 2.498
H15 0.145 1.914 2.986

Forces:
C1 -1.550 -1.147 -1.162
C2 1.424 0.462 0.397
C3 -0.167 0.024 -0.141
C4 1.224 0.308 -1.014
O5 -0.430 0.103 0.200
O6 0.218 0.996 0.849
C7 -0.061 -0.825 0.020
N8 -0.702 0.658 1.336
H9 0.988 0.242 0.630
H10 0.102 0.554 0.266
H11 -0.820 -0.360 -0.442
H12 0.172 -0.068 0.135
H13 -0.705 -0.302 0.597
H14 0.117 0.211 -0.060
H15 0.192 -0.854 -1.614

**C=CC[C@@H]1C(=O)OC[C@@H]1c1ccc(C#N)cc1**

Energy above the relaxed shape: 4.523 eV

Positions:
C1 -2.375 -1.932 0.237
C2 -1.172 -2.565 0.171
C3 0.030 -1.957 0.846
C4 1.030 -1.709 -0.066
C5 2.418 -1.288 0.719
O6 2.740 -1.753 1.701
O7 3.077 -0.591 -0.309
C8 2.393 -0.270 -1.453
C9 0.932 -0.527 -1.051
C10 0.215 0.621 -0.550
C11 0.709 1.431 0.308
C12 0.008 2.481 0.950
C13 -1.098 2.873 0.538
C14 -1.936 4.068 0.988
N15 -2.533 4.941 1.418
C16 -1.798 2.004 -0.482
C17 -1.073 0.903 -0.977
H18 -2.607 -1.084 0.849
H19 -3.209 -2.515 -0.262
H20 -1.089 -3.402 -0.273
H21 0.350 -2.633 1.725
H22 -0.217 -1.047 1.416
H23 1.368 -2.536 -0.703
H24 2.631 0.818 -1.581
H25 2.851 -0.822 -2.332
H26 0.401 -0.785 -1.888
H27 1.878 1.264 0.808
H28 0.446 3.166 1.626
H29 -2.927 2.264 -0.799
H30 -1.589 0.326 -1.692

Forces:
C1 -0.137 -2.989 -1.145
C2 -2.039 7.659 4.321
C3 -3.569 -2.072 4.188
C4 5.773 2.319 -2.045
C5 -4.424 0.312 -8.625
O6 2.789 -0.819 4.663
O7 3.414 -0.782 3.836
C8 -0.150 1.065 -0.391
C9 0.818 -1.049 -0.332
C10 -1.547 -1.386 -2.106
C11 6.120 2.810 6.698
C12 6.911 -0.825 1.757
C13 -11.196 1.539 -4.685
C14 2.898 -3.352 -0.723
N15 -1.080 1.464 0.500
C16 -0.477 0.958 0.411
C17 -2.709 2.211 0.458
H18 0.131 0.394 -0.063
H19 0.715 1.189 0.689
H20 0.726 -5.858 -3.347
H21 -0.033 0.595 -1.514
H22 -0.348 -0.066 -0.455
H23 -0.208 -0.322 0.403
H24 -0.619 -0.790 -0.374
H25 -1.005 0.284 0.970
H26 -1.199 -1.199 -2.216
H27 -3.468 0.393 -1.714
H28 1.174 -0.059 0.928
H29 2.969 -0.728 0.632
H30 -0.230 -0.898 -0.721